Distorted molecules, calculated positions (Å) and forces (meV/Å, ±9). Atoms in the order of the SMILES, hydrogens last

COCOC(=O)OCC(F)F

Energy above the relaxed shape: 6452 meV

{"atoms": ["C", "O", "C", "O", "C", "O", "O", "C", "C", "F", "F", "H", "H", "H", "H", "H", "H", "H", "H"],
 "positions": [[2.528, -1.94, 0.788], [1.835, -0.955, 1.538], [2.101, 0.342, 0.846], [1.332, 0.432, -0.34], [0.034, 1.019, -0.228], [-0.364, 1.133, 0.911], [-0.749, 0.818, -1.267], [-2.082, 1.149, -1.086], [-3.292, 0.001, -0.626], [-2.885, -1.15, -1.29], [-4.385, 0.394, -0.265], [1.857, -1.903, -0.36], [2.447, -3.005, 1.114], [3.503, -1.844, 0.581], [1.787, 1.0, 1.451], [3.112, 0.548, 0.433], [-2.562, 1.245, -2.202], [-2.088, 2.117, -0.623], [-2.73, -0.15, 0.63]],
 "forces": [[-6327.0, -1874.0, -3462.0], [2265.0, 1767.0, -1201.0], [986.0, -5431.0, -3721.0], [-1853.0, 1399.0, -2460.0], [1312.0, -4610.0, 4304.0], [-425.0, 1969.0, -806.0], [1318.0, -748.0, -1111.0], [-5076.0, 82.0, -4543.0], [14412.0, -952.0, 6611.0], [-2609.0, 1034.0, -309.0], [-6705.0, 1360.0, -1453.0], [2388.0, -561.0, 2969.0], [-689.0, 1132.0, 485.0], [3622.0, 1420.0, -487.0], [-1985.0, 4874.0, 4727.0], [-328.0, -903.0, 925.0], [1800.0, 483.0, 2135.0], [-922.0, 83.0, 693.0], [-1182.0, -520.0, -3293.0]]}

C=C(CO/C=C/N)c1ccc(F)cc1

Energy above the relaxed shape: 451 meV

{"atoms": ["C", "C", "C", "O", "C", "C", "N", "C", "C", "C", "C", "F", "C", "C", "H", "H", "H", "H", "H", "H", "H", "H", "H", "H", "H", "H"],
 "positions": [[0.067, -1.573, -2.303], [0.113, -0.832, -1.19], [-0.574, 0.5, -1.162], [-1.41, 0.56, -0.023], [-2.032, 1.758, 0.186], [-1.947, 2.857, -0.57], [-2.508, 4.101, -0.2], [0.919, -1.164, 0.078], [1.075, -2.593, 0.304], [1.824, -2.989, 1.404], [2.369, -2.013, 2.217], [3.095, -2.388, 3.284], [2.18, -0.665, 1.976], [1.423, -0.289, 0.874], [-0.517, -1.256, -3.155], [0.623, -2.496, -2.396], [-1.162, 0.635, -2.074], [0.16, 1.313, -1.115], [-2.616, 1.736, 1.095], [-1.371, 2.882, -1.483], [-3.094, 4.028, 0.618], [-3.046, 4.511, -0.948], [0.62, -3.347, -0.323], [1.974, -4.032, 1.64], [2.612, 0.065, 2.642], [1.263, 0.765, 0.691]],
 "forces": [[202.0, -100.0, 351.0], [615.0, 589.0, 1081.0], [-92.0, -36.0, -149.0], [-21.0, 43.0, 12.0], [21.0, -37.0, -16.0], [22.0, -15.0, -22.0], [16.0, 21.0, -9.0], [-3258.0, -5894.0, -5386.0], [622.0, 1413.0, 920.0], [-403.0, -336.0, -575.0], [112.0, 767.0, 178.0], [-4.0, -49.0, -5.0], [440.0, -459.0, 674.0], [1787.0, 3735.0, 2841.0], [-46.0, 11.0, 32.0], [1.0, 8.0, -18.0], [-24.0, 39.0, 2.0], [20.0, 4.0, 5.0], [-8.0, -3.0, 10.0], [-9.0, -4.0, 17.0], [-20.0, -7.0, 31.0], [-9.0, 8.0, -15.0], [-54.0, 270.0, -81.0], [25.0, -16.0, 29.0], [15.0, -19.0, 20.0], [56.0, 65.0, 72.0]]}